Heats of reaction, calculated (isolated molecules, 298.15 K, machine-learned potential, ±0.02 eV)

reaction	type	ΔH (eV)	ΔG (eV)
C#CCOC(=O)CCl + [H][H] -> C=CCOC(=O)CCl	hydrogenation of the C#C bond to C=C	-1.877	-1.486
C#CCOC(=O)CCl + C -> C#CCOC=O + CCCl	exchange of groups with methane	0.173	0.097
C#CCOC(=O)CCl + O -> C#CCO + O=C(O)CCl	hydrolysis of the C(=O)-O bond	0.137	0.076
C#CCOC(=O)CCl + C -> C#CC + COC(=O)CCl	exchange of groups with methane	-0.006	-0.058
C#CCOC(=O)CCl + ClCl -> C#CCOC(=O)C(Cl)Cl + Cl	chlorination of a saturated carbon	-1.007	-0.970
C#CCOC(=O)CCl + ClCl -> C#CC(Cl)OC(=O)CCl + Cl	chlorination of a saturated carbon	-1.108	-1.077
C#CCOC(=O)CCl + O -> C#CCOC(=O)CO + Cl	exchange of chlorine for hydroxyl	0.049	0.080